## Bond dissociation enthalpies of N#CC1CC(C(=O)O)CO1 (calculated, gas phase, 298.15 K, machine-learned potential, ±2 kJ/mol)

bond  radicals formed                              bond dissociation enthalpy (kJ/mol)
C-C   [C]#N + O=C(O)C1C[CH]OC1                     471.0
C-C   N#CC1C[CH]CO1 + O=[C]O                       375.4
C-O   N#CC1CC([C]=O)CO1 + [OH] (hydroxyl radical)  459.5
C-H   N#C[C]1CC(C(=O)O)CO1 + [H] (hydrogen atom)   359.8
C-H   N#CC1[CH]C(C(=O)O)CO1 + [H] (hydrogen atom)  420.6
C-H   N#CC1C[C](C(=O)O)CO1 + [H] (hydrogen atom)   382.0
O-H   N#CC1CC(C([O])=O)CO1 + [H] (hydrogen atom)   461.6
C-H   N#CC1CC(C(=O)O)[CH]O1 + [H] (hydrogen atom)  402.1